# Proton affinities, calculated (isolated molecules, 298.15 K, ±0.02 eV)

## CS(=O)(=O)CC(N)C[N+](=O)[O-]

| ion formed | atom | proton affinity (eV) |
| --- | --- | --- |
| CS(=O)(=O)CC([NH3+])C[N+](=O)[O-] | N | 9.460 |

## CC(C)CNC(=O)OCCN

| ion formed | atom | proton affinity (eV) |
| --- | --- | --- |
| CC(C)CNC(=O)OCC[NH3+] | N | 10.074 |

## CC(Br)=CC=O

| ion formed | atom | proton affinity (eV) |
| --- | --- | --- |
| CC(Br)=CC=[OH+] | O | 8.606 |

## CC(=O)N(C)CC(C)C

| ion formed | atom | proton affinity (eV) |
| --- | --- | --- |
| CC(=[OH+])N(C)CC(C)C | O | 9.587 |

## CCOc1cccc(NC(=O)NC2CCCC3CCCC32)c1

| ion formed | atom | proton affinity (eV) |
| --- | --- | --- |
| CCOc1cccc(NC(=[OH+])NC2CCCC3CCCC32)c1 | O | 9.837 |
| CC[OH+]c1cccc(NC(=O)NC2CCCC3CCCC32)c1 | O | 8.633 |

## Nc1ccc(-c2c[nH]c(=O)nc2N)cc1

| ion formed | atom | proton affinity (eV) |
| --- | --- | --- |
| Nc1ccc(-c2c[nH]c(=O)[nH+]c2N)cc1 | N | 10.188 |
| Nc1nc(=O)[nH]cc1-c1ccc([NH3+])cc1 | N | 8.881 |
| Nc1ccc(-c2c[nH]c(=O)nc2[NH3+])cc1 | N | 8.874 |

## O=CC1CC(=O)N(C2CC2)C1

| ion formed | atom | proton affinity (eV) |
| --- | --- | --- |
| O=CC1CC(=[OH+])N(C2CC2)C1 | O | 9.404 |

## CC(=O)NCC=CC(=O)CC(=O)O

| ion formed | atom | proton affinity (eV) |
| --- | --- | --- |
| CC(=[OH+])NCC=CC(=O)CC(=O)O | O | 9.787 |
| CC(=O)NCC=CC(=O)CC(O)=[OH+] | O | 9.473 |
| CC(=O)NCC=CC(=[OH+])CC(=O)O | O | 9.026 |